# Geometry of O=C(CO)[C@@H](O)c1ccc(C(F)(F)F)cc1, C10H9F3O3 (calculated, gas phase, Å, at the energy minimum)

25
O=C(CO)[C@@H](O)c1ccc(C(F)(F)F)cc1
O -0.9893 1.7870 2.9382
C -1.2004 1.3904 1.8114
C -2.2950 0.3891 1.5473
O -3.0735 0.1706 2.6868
C -0.3589 1.9190 0.6538
O 0.6373 2.7660 1.1481
C 0.2276 0.7760 -0.1422
C 1.3881 0.1453 0.3028
C 1.9024 -0.9377 -0.3936
C 1.2569 -1.3927 -1.5406
C 1.8009 -2.5917 -2.2596
F 1.4294 -3.7328 -1.6608
F 1.3735 -2.6572 -3.5235
F 3.1379 -2.5886 -2.2875
C 0.1052 -0.7656 -1.9961
C -0.4037 0.3221 -1.2952
H -1.8224 -0.5373 1.2036
H -2.9186 0.7536 0.7257
H -2.6236 0.6158 3.4151
H -1.0471 2.4744 0.0036
H 0.4481 2.8862 2.0890
H 1.8914 0.5199 1.1823
H 2.8053 -1.4248 -0.0546
H -0.3806 -1.1119 -2.8959
H -1.2908 0.8248 -1.6584

Rotational constants (GHz): 1.104, 0.238, 0.221